Calculated isomers of C7H10FN (isolated molecules, 298.15 K, from a machine-learned potential, ±0.19 kcal/mol):

isomer	relative enthalpy (kcal/mol)
C#CC/C(CCF)=N\C	0.0
C#CC/C(CCF)=N/C	0.4